## Geometry (computed, gas phase, Å, at the energy minimum)

38
C11H16N5O5P
H -1.0550 -3.5652 -0.5198
H 1.7327 1.0468 3.3599
C 0.0264 3.9058 -1.5340
H -0.6952 3.1372 1.2855
H 1.6214 -2.9904 -0.0650
C 1.4121 -2.9467 -2.2387
C -0.1886 -4.6646 -2.0078
O 1.1234 -0.5827 -0.4074
C 0.8261 -2.8910 -0.8055
C 0.6478 0.6919 -0.3173
H 0.6701 -4.0932 -3.9504
C -1.9659 0.6044 2.5368
O -1.0038 -1.3332 -0.4958
H -2.2706 0.1434 3.4760
H -0.4873 -2.9402 -3.2700
H -2.1511 1.6738 2.5953
H -2.5460 0.1666 1.7254
H 0.3969 3.8783 -2.5539
O -0.4940 5.9926 -1.9810
H 1.6798 -1.9623 -2.6155
H 0.4318 0.5806 4.5007
C 0.3090 -3.6456 -3.0265
C 0.6670 1.0822 3.5641
C 0.1330 2.7015 -0.7297
N 0.3036 2.5107 3.7400
N 0.1054 1.1658 0.8497
C -0.2424 2.4826 0.5640
N -0.4926 4.9614 -1.0376
O 1.0616 3.3471 3.2763
C 0.1720 -1.5576 -0.5595
N -0.1493 -3.9757 -0.7070
H -0.8890 6.7194 -1.4947
O -0.7562 2.7499 4.3054
H -1.1934 -5.0320 -2.2041
N 0.6937 1.5543 -1.2765
H 0.4835 -5.5246 -1.9811
P -0.2291 0.1685 2.2256
H 2.3122 -3.5600 -2.2259
SMILES: C[P@](C[N+](=O)[O-])n1cc(/C=N/O)nc1OC(=O)[C@@H]1CCCN1

50
C20H26O4
C -2.0244 2.0441 5.1723
C 1.6112 -0.5954 -3.9167
H 2.3323 -1.4787 3.1332
C 0.6232 0.1279 -4.8104
C -0.3533 -0.0899 1.9049
C -0.2207 -0.3564 0.4648
H 1.4010 -4.5351 -3.7431
C 2.2392 0.6744 2.8872
C -1.0280 -0.0165 -2.9496
H -1.5140 0.3485 -5.0233
C 2.5442 -2.7292 -3.5613
C -4.0930 1.9967 3.3283
H -2.0153 -0.3560 -2.6359
H 3.3079 0.8156 2.7212
C 0.0346 -0.7709 -2.1574
C 2.3906 -4.1635 -4.0024
H 0.8431 -0.1184 -5.8483
C -2.7795 1.8259 2.8904
H -0.6057 2.0115 1.4739
H -0.9843 -1.2922 -4.6810
O 0.4486 -0.9447 2.6949
H 2.1055 -0.9395 1.4589
O 1.3476 -0.3567 -2.5458
C -3.3332 2.2123 5.5915
C -4.3796 2.1899 4.6707
C -1.7409 1.8533 3.8186
H 2.5196 -4.2496 -5.0794
H 0.7776 1.1997 -4.6742
H 2.4225 -2.6342 -2.4803
C -0.0522 1.3933 2.1840
H 3.5345 -2.3404 -3.8217
H -1.3763 -0.3080 2.2103
O 1.5521 -1.9576 -4.2285
H -1.2019 2.0572 5.8729
H -0.0694 -1.8428 -2.3571
O -0.4183 1.7257 3.5154
C 1.8442 -0.7383 2.5044
H 2.6305 -0.2228 -4.0531
H 3.1338 -4.7892 -3.5106
H 1.7052 1.5726 1.0023
C -0.0859 -0.5422 -0.7203
H -0.9438 1.0447 -2.7058
H -5.4006 2.3181 4.9989
C -0.8080 -0.2425 -4.4405
H 2.0376 0.8274 3.9475
H -3.5391 2.3590 6.6425
H -4.8931 1.9735 2.6016
H 1.6299 2.6959 2.3613
C 1.4358 1.6684 2.0565
H -2.5918 1.6749 1.8383
SMILES: CCO[C@H]1CCC[C@H](C#C[C@H]2OCCC[C@@H]2Oc2ccccc2)O1

26
C12H13N
H 1.6777 2.0992 -0.0636
H 1.2616 -1.6272 -3.3582
C 1.6969 1.5818 -2.0912
C -2.1261 -0.2540 2.2918
H 2.5257 0.5589 -3.7668
C 0.1660 -0.1287 0.6564
H 2.2465 -0.3415 0.3897
C 1.2795 -1.1073 -1.3360
C 1.3884 -0.0818 -0.2411
H -3.1640 0.5585 0.5960
H 1.0991 -2.1273 -1.0182
H 1.1962 -0.9266 2.3568
H -3.2131 -0.9380 3.8606
N -3.2536 -0.2571 3.1205
C 1.3661 -0.8264 -2.6362
C -2.2086 0.2268 0.9824
H -4.1253 -0.3217 2.6212
H -1.1613 0.6553 -0.8326
C -0.8855 -0.6665 2.7743
C 1.6066 0.5502 -3.1716
C 1.6077 1.2995 -0.7913
H -0.8016 -1.0349 3.7889
C -1.0790 0.2832 0.1809
C 0.2414 -0.6017 1.9623
H 1.8472 2.6091 -2.4001
H 0.8115 0.8183 -3.8748
SMILES: Nc1ccc(C2C=CCC=C2)cc1

31
C11H11N7O2
C 0.9308 1.3606 3.3032
O 1.0842 2.5298 2.6654
C 0.8712 -0.0264 5.2059
H -1.6708 0.2836 -5.4602
C 0.6501 0.1798 2.5829
C 1.0343 1.2507 4.6668
C -0.2852 -0.1844 0.4428
O -2.6228 -0.1149 0.7290
N 0.2432 -0.0094 -5.0958
C -0.1317 -0.1011 -1.0111
C -1.1495 -0.4543 -1.8898
N -1.0386 -0.4135 -3.2225
H 0.9612 0.5717 -5.4891
C -1.6076 -0.7501 0.9485
H -1.1002 -1.1328 -5.9794
N -1.5641 -1.9663 1.5319
H -2.4330 -2.2792 1.9345
H 1.0358 2.3407 1.7173
C 1.2253 0.3686 -2.9355
H 0.9353 -0.1863 6.2728
N 0.6430 -1.1206 4.4916
C 1.0896 0.3186 -1.5748
H 1.9087 0.5863 -0.9233
H 2.1523 0.6765 -3.3987
H -0.7105 -2.2053 2.0213
N -0.8796 -0.1460 -5.9296
N 0.5393 -1.0051 3.1643
H -2.1129 -0.7686 -1.5139
H 1.2385 2.1107 5.2862
N 0.6407 0.2999 1.1926
C 0.1231 -0.0133 -3.7332
SMILES: NNc1ccc(/C(=N/c2nnccc2O)C(N)=O)cn1

31
C11H11N7O2
N -1.0665 -0.0233 -3.0781
H -3.4416 1.2120 3.4238
H 1.0590 1.1206 -0.4174
O -1.4721 3.5860 -1.1622
C -1.7550 0.5813 2.4894
H 3.5601 -3.9267 1.9904
N 3.4033 -2.6279 0.5301
H 3.9641 -2.5022 -0.2933
N 3.3975 -3.9564 0.9915
C -1.1503 0.5272 1.0886
H 3.0738 -0.2853 -0.6556
H -3.4180 1.4525 1.6910
C -1.3207 2.4259 -1.8252
C 0.0658 -0.2690 0.9137
N -2.9955 1.1071 2.5324
H 2.4553 -4.3196 0.8837
O -1.1479 0.1768 3.4617
C 2.2867 -1.8402 0.6354
N -1.7516 1.2423 0.2040
H -0.9571 3.2898 -3.7542
C 0.2320 -1.4862 1.5635
N 1.3031 -2.2729 1.4199
C -1.0539 2.3858 -3.1721
H -0.7157 1.0090 -4.7968
N -1.3124 0.0209 -1.7691
C -1.4136 1.1917 -1.1571
C -0.9278 1.1204 -3.7430
C 2.2393 -0.6068 -0.0485
C 1.1188 0.1672 0.0894
H -0.5394 -1.8634 2.2187
H -1.7198 3.3633 -0.2545
SMILES: NNc1ccc(/C(=N\c2nnccc2O)C(N)=O)cn1